**Computed bond lengths and angles (isolated molecules, atoms numbered as in the SMILES, hydrogens last)**

Nc1ccc(/C=C/C=C/C=C/CO)cc1:

bond: length (Å)
N1-C2: 1.394
C2:C3: 1.399
C3:C4: 1.383
C4:C5: 1.401
C5-C6: 1.458
C6=C7: 1.348
C7-C8: 1.441
C8=C9: 1.349
C9-C10: 1.446
C10=C11: 1.342
C11-C12: 1.492
C12-O13: 1.425
C5:C14: 1.398
C14:C15: 1.387
C15:C2: 1.395

angle: value (degrees)
N1-C2-C3: 120.5
N1-C2-C15: 120.9
C3-C2-C15: 118.5
C2-C3-C4: 120.8
C3-C4-C5: 121.3
C4-C5-C6: 123.5
C4-C5-C14: 117.3
C6-C5-C14: 119.3
C5-C6-C7: 127.1
C6-C7-C8: 122.9
C7-C8-C9: 124.2
C8-C9-C10: 123.3
C9-C10-C11: 124.4
C10-C11-C12: 123.3

Nc1ccc(/C=C/C=C/C=C\CO)cc1:

bond: length (Å)
N1-C2: 1.394
C2:C3: 1.395
C3:C4: 1.387
C4:C5: 1.398
C5-C6: 1.458
C6=C7: 1.348
C7-C8: 1.441
C8=C9: 1.350
C9-C10: 1.448
C10=C11: 1.346
C11-C12: 1.494
C12-O13: 1.425
C5:C14: 1.401
C14:C15: 1.383
C15:C2: 1.399

angle: value (degrees)
N1-C2-C3: 120.8
N1-C2-C15: 120.6
C3-C2-C15: 118.5
C2-C3-C4: 120.3
C3-C4-C5: 121.8
C4-C5-C6: 119.2
C4-C5-C14: 117.3
C6-C5-C14: 123.5
C5-C6-C7: 127.2
C6-C7-C8: 122.9
C7-C8-C9: 124.1
C8-C9-C10: 122.5
C9-C10-C11: 127.0
C10-C11-C12: 126.4

Nc1ccc(/C=C/C=C/C=C\F)cc1:

bond: length (Å)
N1-C2: 1.394
C2:C3: 1.399
C3:C4: 1.383
C4:C5: 1.401
C5-C6: 1.458
C6=C7: 1.348
C7-C8: 1.441
C8=C9: 1.349
C9-C10: 1.445
C10=C11: 1.333
C11-F12: 1.344
C5:C13: 1.398
C13:C14: 1.387
C14:C2: 1.395

angle: value (degrees)
N1-C2-C3: 120.5
N1-C2-C14: 120.9
C3-C2-C14: 118.5
C2-C3-C4: 120.8
C3-C4-C5: 121.3
C4-C5-C6: 123.5
C4-C5-C13: 117.3
C6-C5-C13: 119.2
C5-C6-C7: 127.2
C6-C7-C8: 122.8
C7-C8-C9: 124.0
C8-C9-C10: 122.9
C9-C10-C11: 124.8
C10-C11-F12: 121.5

Nc1ccc(/C=C/C=C\C=C/F)cc1:

bond: length (Å)
N1-C2: 1.394
C2:C3: 1.394
C3:C4: 1.387
C4:C5: 1.398
C5-C6: 1.458
C6=C7: 1.348
C7-C8: 1.443
C8=C9: 1.352
C9-C10: 1.447
C10=C11: 1.333
C11-F12: 1.343
C5:C13: 1.401
C13:C14: 1.383
C14:C2: 1.399

angle: value (degrees)
N1-C2-C3: 120.9
N1-C2-C14: 120.5
C3-C2-C14: 118.5
C2-C3-C4: 120.3
C3-C4-C5: 121.8
C4-C5-C6: 119.2
C4-C5-C13: 117.3
C6-C5-C13: 123.5
C5-C6-C7: 127.1
C6-C7-C8: 122.2
C7-C8-C9: 126.5
C8-C9-C10: 125.3
C9-C10-C11: 124.1
C10-C11-F12: 121.6